# Conformers (computed, isolated molecules, atoms numbered as in the SMILES, hydrogens last, ±0.1 kcal/mol)

## NC[C@@H]1N[C@@H]1S

| conformer | shape | ΔE (kcal/mol) |
| --- | --- | --- |
| 1 | H7-N1-C2-C3 170°; N1-C2-C3-N4 154°; N4-C5-S6-H14 -169° | 0.00 |
| 2 | H7-N1-C2-C3 -48°; N1-C2-C3-N4 23°; N4-C5-S6-H14 -49° | 0.02 |
| 3 | H7-N1-C2-C3 67°; N1-C2-C3-N4 -79°; N4-C5-S6-H14 -161° | 0.15 |
| 4 | H7-N1-C2-C3 57°; N1-C2-C3-N4 152°; N4-C5-S6-H14 -167° | 0.57 |
| 5 | H7-N1-C2-C3 66°; N1-C2-C3-N4 -76°; N4-C5-S6-H14 -6° | 0.59 |

## C[Si](C)(C)C[C@@H](Cl)CO

| conformer | shape | ΔE (kcal/mol) |
| --- | --- | --- |
| 1 | C1-Si2-C5-C6 154°; Si2-C5-C6-Cl7 61°; C5-C6-C8-O9 176°; C6-C8-O9-H24 59° | 0.00 |
| 2 | C1-Si2-C5-C6 -160°; Si2-C5-C6-Cl7 174°; C5-C6-C8-O9 180°; C6-C8-O9-H24 56° | 0.48 |
| 3 | C1-Si2-C5-C6 -158°; Si2-C5-C6-Cl7 178°; C5-C6-C8-O9 -55°; C6-C8-O9-H24 -61° | 0.58 |
| 4 | C1-Si2-C5-C6 36°; Si2-C5-C6-Cl7 59°; C5-C6-C8-O9 -58°; C6-C8-O9-H24 -62° | 0.67 |
| 5 | C1-Si2-C5-C6 168°; Si2-C5-C6-Cl7 -71°; C5-C6-C8-O9 173°; C6-C8-O9-H24 58° | 1.81 |

## SC[C@@](Br)(c1ccncc1)c1cccs1

| conformer | shape | ΔE (kcal/mol) |
| --- | --- | --- |
| 1 | H16-S1-C2-C3 73°; S1-C2-C3-Br4 -177°; C2-C3-C5-C6 100°; C2-C3-C11-C12 3° | 0.00 |
| 2 | H16-S1-C2-C3 -70°; S1-C2-C3-Br4 176°; C2-C3-C5-C6 -2°; C2-C3-C11-C12 65° | 0.25 |
| 3 | H16-S1-C2-C3 -70°; S1-C2-C3-Br4 63°; C2-C3-C5-C6 104°; C2-C3-C11-C12 -22° | 0.77 |
| 4 | H16-S1-C2-C3 69°; S1-C2-C3-Br4 -65°; C2-C3-C5-C6 -162°; C2-C3-C11-C12 73° | 1.10 |
| 5 | H16-S1-C2-C3 64°; S1-C2-C3-Br4 174°; C2-C3-C5-C6 -11°; C2-C3-C11-C12 72° | 1.26 |

## CC(=O)N[C@@H]1CCC=C[C@@H]1Oc1ccccc1

| conformer | shape | ΔE (kcal/mol) |
| --- | --- | --- |
| 1 | C1-C2-N4-C5 -173°; C2-N4-C5-C6 -156°; C9-C10-O11-C12 137°; C10-O11-C12-C13 4° | 0.00 |
| 2 | C1-C2-N4-C5 -173°; C2-N4-C5-C6 -75°; C9-C10-O11-C12 167°; C10-O11-C12-C13 -10° | 0.88 |
| 3 | C1-C2-N4-C5 -171°; C2-N4-C5-C6 -76°; C9-C10-O11-C12 164°; C10-O11-C12-C13 175° | 0.89 |
| 4 | C1-C2-N4-C5 -170°; C2-N4-C5-C6 -75°; C9-C10-O11-C12 76°; C10-O11-C12-C13 -179° | 1.21 |

## CC(=O)N[C@@H]1CCC=C[C@H]1Oc1ccccc1

| conformer | shape | ΔE (kcal/mol) |
| --- | --- | --- |
| 1 | C1-C2-N4-C5 -177°; C2-N4-C5-C6 -159°; C9-C10-O11-C12 -157°; C10-O11-C12-C13 175° | 0.00 |
| 2 | C1-C2-N4-C5 -172°; C2-N4-C5-C6 -76°; C9-C10-O11-C12 -75°; C10-O11-C12-C13 177° | 1.07 |
| 3 | C1-C2-N4-C5 169°; C2-N4-C5-C6 66°; C9-C10-O11-C12 -151°; C10-O11-C12-C13 37° | 1.23 |
| 4 | C1-C2-N4-C5 172°; C2-N4-C5-C6 62°; C9-C10-O11-C12 -146°; C10-O11-C12-C13 -166° | 1.29 |

## O=C/C=C/C=C/C=C\c1ccco1

| conformer | shape | ΔE (kcal/mol) |
| --- | --- | --- |
| 1 | O1-C2-C3-C4 180°; C3-C4-C5-C6 180°; C5-C6-C7-C8 -180°; C7-C8-C9-C10 -180° | 0.00 |
| 2 | O1-C2-C3-C4 -180°; C3-C4-C5-C6 180°; C5-C6-C7-C8 180°; C7-C8-C9-C10 0° | 1.75 |
| 3 | O1-C2-C3-C4 0°; C3-C4-C5-C6 180°; C5-C6-C7-C8 -180°; C7-C8-C9-C10 180° | 1.84 |
| 4 | O1-C2-C3-C4 -180°; C3-C4-C5-C6 13°; C5-C6-C7-C8 180°; C7-C8-C9-C10 -179° | 2.89 |
| 5 | O1-C2-C3-C4 -1°; C3-C4-C5-C6 -180°; C5-C6-C7-C8 -174°; C7-C8-C9-C10 23° | 3.17 |